**Electron affinities of radicals (computed, gas phase, 298.15 K, from a machine-learned potential, ±2 kJ/mol)**

radical	anion	electron affinity (kJ/mol)
[O]C(=O)c1ccc(O)nn1	O=C([O-])c1ccc(O)nn1	368
[O]c1ccc(C(=O)O)nn1	O=C(O)c1ccc([O-])nn1	380